Computed conformers (isolated molecules, atoms numbered as in the SMILES, hydrogens last, machine-learned potential, ±0.4 kJ/mol)

CC(C)[C@@H](CC(=O)[C@]12CC[C@H]1CC2)[C@H]1CN(C(C)C)CS1:

conformer,shape,energy above the lowest (kJ/mol)
1,C1-C2-C4-C5 73°; C2-C4-C5-C6 -159°; C4-C5-C6-O7 21°; C5-C6-C8-C9 33°; C2-C4-C14-C15 176°,0.00
2,C1-C2-C4-C5 70°; C2-C4-C5-C6 -148°; C4-C5-C6-O7 16°; C5-C6-C8-C9 20°; C2-C4-C14-C15 164°,3.63
3,C1-C2-C4-C5 -74°; C2-C4-C5-C6 -70°; C4-C5-C6-O7 -31°; C5-C6-C8-C9 38°; C2-C4-C14-C15 155°,4.20
4,C1-C2-C4-C5 -62°; C2-C4-C5-C6 -144°; C4-C5-C6-O7 24°; C5-C6-C8-C9 60°; C2-C4-C14-C15 165°,5.99
5,C1-C2-C4-C5 56°; C2-C4-C5-C6 -97°; C4-C5-C6-O7 -19°; C5-C6-C8-C9 -115°; C2-C4-C14-C15 157°,13.94

CC(C)[C@@H](CC(F)F)O[C@@]1(CN)CCN[C@@H]1NO:

conformer,shape,energy above the lowest (kJ/mol)
1,C1-C2-C4-C5 59°; C2-C4-C5-C6 171°; C4-C5-C6-F7 161°; C2-C4-O9-C10 118°; C4-O9-C10-C11 -156°,0.00
2,C1-C2-C4-C5 175°; C2-C4-C5-C6 64°; C4-C5-C6-F7 -79°; C2-C4-O9-C10 135°; C4-O9-C10-C11 62°,2.05
3,C1-C2-C4-C5 -77°; C2-C4-C5-C6 178°; C4-C5-C6-F7 59°; C2-C4-O9-C10 89°; C4-O9-C10-C11 -110°,5.61
4,C1-C2-C4-C5 -55°; C2-C4-C5-C6 -173°; C4-C5-C6-F7 180°; C2-C4-O9-C10 99°; C4-O9-C10-C11 -59°,16.56
5,C1-C2-C4-C5 -63°; C2-C4-C5-C6 -69°; C4-C5-C6-F7 -167°; C2-C4-O9-C10 135°; C4-O9-C10-C11 -166°; hydrogen bond N12-H···O18 2.09 Å,18.53

CC(C)[C@@H](CC(F)F)O[C@]1(CN)CCN[C@@H]1NO:

conformer,shape,energy above the lowest (kJ/mol)
1,C1-C2-C4-C5 179°; C2-C4-C5-C6 58°; C4-C5-C6-F7 -87°; C2-C4-O9-C10 159°; C4-O9-C10-C11 -45°,0.00
2,C1-C2-C4-C5 -60°; C2-C4-C5-C6 -54°; C4-C5-C6-F7 -55°; C2-C4-O9-C10 157°; C4-O9-C10-C11 -37°,5.03
3,C1-C2-C4-C5 -178°; C2-C4-C5-C6 47°; C4-C5-C6-F7 179°; C2-C4-O9-C10 168°; C4-O9-C10-C11 118°,7.33
4,C1-C2-C4-C5 68°; C2-C4-C5-C6 -168°; C4-C5-C6-F7 -87°; C2-C4-O9-C10 92°; C4-O9-C10-C11 -58°; hydrogen bond N17-H···O9 2.24 Å,13.20
5,C1-C2-C4-C5 73°; C2-C4-C5-C6 -171°; C4-C5-C6-F7 -77°; C2-C4-O9-C10 123°; C4-O9-C10-C11 166°; hydrogen bond O18-H···N15 2.03 Å,16.06

CC(C)[C@@H](C[C@@]12CCC[C@H]1N[C@@H]([Si](C)(C)C)C2)c1cnco1:

conformer,shape,energy above the lowest (kJ/mol)
1,C1-C2-C4-C5 57°; C2-C4-C5-C6 179°; C4-C5-C6-C7 54°; N11-C12-Si13-C14 61°; C2-C4-C18-C19 128°,0.00
2,C1-C2-C4-C5 171°; C2-C4-C5-C6 -168°; C4-C5-C6-C7 58°; N11-C12-Si13-C14 176°; C2-C4-C18-C19 -50°,7.47
3,C1-C2-C4-C5 -66°; C2-C4-C5-C6 -59°; C4-C5-C6-C7 92°; N11-C12-Si13-C14 -60°; C2-C4-C18-C19 -101°,7.86
4,C1-C2-C4-C5 -65°; C2-C4-C5-C6 -59°; C4-C5-C6-C7 94°; N11-C12-Si13-C14 171°; C2-C4-C18-C19 -93°,7.89
5,C1-C2-C4-C5 77°; C2-C4-C5-C6 -173°; C4-C5-C6-C7 56°; N11-C12-Si13-C14 -59°; C2-C4-C18-C19 -34°,8.26

CC(C)[C@@H](C[C@@]12CCC[C@H]1N[C@H]([Si](C)(C)C)C2)c1cnco1:

conformer,shape,energy above the lowest (kJ/mol)
1,C1-C2-C4-C5 56°; C2-C4-C5-C6 179°; C4-C5-C6-C7 55°; N11-C12-Si13-C14 -179°; C2-C4-C18-C19 126°,0.00
2,C1-C2-C4-C5 -54°; C2-C4-C5-C6 -153°; C4-C5-C6-C7 72°; N11-C12-Si13-C14 -180°; C2-C4-C18-C19 96°,2.20
3,C1-C2-C4-C5 167°; C2-C4-C5-C6 -58°; C4-C5-C6-C7 97°; N11-C12-Si13-C14 -56°; C2-C4-C18-C19 100°,2.86
4,C1-C2-C4-C5 168°; C2-C4-C5-C6 -58°; C4-C5-C6-C7 98°; N11-C12-Si13-C14 -58°; C2-C4-C18-C19 -94°,5.27

CC(C)[C@@H](C[C@]12CCC[C@@H]1N[C@@H]([Si](C)(C)C)C2)c1cnco1:

conformer,shape,energy above the lowest (kJ/mol)
1,C1-C2-C4-C5 63°; C2-C4-C5-C6 -178°; C4-C5-C6-C7 -91°; N11-C12-Si13-C14 59°; C2-C4-C18-C19 123°,0.00
2,C1-C2-C4-C5 -60°; C2-C4-C5-C6 -145°; C4-C5-C6-C7 -66°; N11-C12-Si13-C14 176°; C2-C4-C18-C19 -84°,3.47
3,C1-C2-C4-C5 -167°; C2-C4-C5-C6 -140°; C4-C5-C6-C7 -65°; N11-C12-Si13-C14 -60°; C2-C4-C18-C19 110°,4.36
4,C1-C2-C4-C5 70°; C2-C4-C5-C6 -144°; C4-C5-C6-C7 -66°; N11-C12-Si13-C14 180°; C2-C4-C18-C19 -83°,4.59
5,C1-C2-C4-C5 -68°; C2-C4-C5-C6 -58°; C4-C5-C6-C7 -47°; N11-C12-Si13-C14 177°; C2-C4-C18-C19 102°,9.94